Calculated enthalpies of isomers (isolated molecules, 298.15 K, ±0.5 kcal/mol)

**C13H14O**

{"isomer": "CCOc1ccc2ccccc2c1C", "relative_enthalpy_kcal_per_mol": 0.0}
{"isomer": "CC(C)c1ccc(-c2ccccc2)o1", "relative_enthalpy_kcal_per_mol": 6.0}
{"isomer": "C=C[C@H]1CC[C@H](c2ccccc2)C1=O", "relative_enthalpy_kcal_per_mol": 14.5}
{"isomer": "C=C(/C=C/c1ccccc1)CC(C)=O", "relative_enthalpy_kcal_per_mol": 19.6}
{"isomer": "C=CC/C=C/C(=O)Cc1ccccc1", "relative_enthalpy_kcal_per_mol": 27.9}
{"isomer": "O=CC/C=C/c1cccc(C2CC2)c1", "relative_enthalpy_kcal_per_mol": 37.8}
{"isomer": "C=C/C=C/[C@H](OC=C)c1ccccc1", "relative_enthalpy_kcal_per_mol": 47.7}
{"isomer": "C#CC/C=C\\OCCc1ccccc1", "relative_enthalpy_kcal_per_mol": 63.5}

**C14H15N3O3S**

{"isomer": "CCO/C(=N/c1ccccc1S(N)(=O)=O)c1ccncc1", "relative_enthalpy_kcal_per_mol": 0.0}
{"isomer": "CCO/C(=N\\c1ccccc1S(N)(=O)=O)c1ccncc1", "relative_enthalpy_kcal_per_mol": 4.2}